Calculated geometry (gas phase, Å, at the energy minimum)

C=C/C=C/C=C\CC(C)=O, C9H12O:

Rotational constants (GHz): 3.344, 0.478, 0.439

22
C9H12O
C 0.7529 -0.0850 4.3482
C 0.5321 0.3162 3.0891
C -0.2227 -0.4559 2.1250
C -0.4490 -0.0550 0.8581
C -1.2076 -0.8388 -0.0932
C -1.4570 -0.5158 -1.3740
C -0.9773 0.7119 -2.0920
C 0.1398 0.3212 -3.0490
C 1.5109 0.1694 -2.4450
O -0.0786 0.1271 -4.2232
H 1.3207 0.5171 5.0413
H 0.3668 -1.0300 4.7065
H 0.9291 1.2674 2.7521
H -0.6221 -1.4085 2.4586
H -0.0405 0.8976 0.5402
H -1.6085 -1.7751 0.2787
H -2.0293 -1.2106 -1.9759
H -1.7833 1.1392 -2.6858
H -0.6131 1.4611 -1.3904
H 1.9010 1.1604 -2.2065
H 1.4584 -0.3948 -1.5143
H 2.1775 -0.3189 -3.1486

C=C/C=C\C=C/CC(C)=O, C9H12O:

Rotational constants (GHz): 3.743, 0.478, 0.453

22
C9H12O
C 0.6311 -1.0978 4.1865
C 0.1487 -1.0127 2.9391
C 0.2270 0.2048 2.1551
C -0.2261 0.3823 0.8948
C -0.8859 -0.6223 0.0843
C -1.2958 -0.4586 -1.1862
C -1.1301 0.7734 -2.0282
C -0.0114 0.5395 -3.0347
C 1.3927 0.7304 -2.5253
O -0.2509 0.1971 -4.1703
H 0.5635 -2.0117 4.7570
H 1.1046 -0.2471 4.6585
H -0.3174 -1.8835 2.4970
H 0.7011 1.0473 2.6455
H -0.0797 1.3596 0.4538
H -1.0661 -1.5877 0.5387
H -1.7630 -1.2984 -1.6853
H -0.8960 1.6425 -1.4151
H -2.0417 0.9679 -2.5900
H 2.1079 0.3682 -3.2567
H 1.5631 1.7930 -2.3437
H 1.5244 0.2137 -1.5746

OCC[C@]12CCC[C@H]1C[C@H](CO)[C@@H]2Oc1cc(O)c[nH]1, C15H23NO4:

Rotational constants (GHz): 0.505, 0.253, 0.191

43
C15H23NO4
O 0.7056 -0.9391 -3.4202
C 0.6834 0.2381 -2.6106
C -0.6965 0.3979 -1.9974
C -1.0083 -0.4544 -0.7662
C -1.0670 -1.9618 -1.0997
C -2.5312 -2.2123 -1.4443
C -3.2633 -1.4136 -0.3700
C -2.4360 -0.1269 -0.2026
C -2.2239 0.2816 1.2602
C -0.9255 -0.4277 1.6501
C -0.3385 0.0487 2.9586
O 0.8631 -0.6438 3.3111
C -0.0499 -0.1937 0.4131
O 0.3687 1.1835 0.4182
C 1.6978 1.4262 0.5125
C 2.4388 2.3266 -0.2140
C 3.7520 2.2629 0.3217
O 4.7791 3.0212 -0.1666
C 3.7748 1.3374 1.3321
N 2.4903 0.8229 1.4381
H 1.5809 -1.0182 -3.8020
H 0.8995 1.1137 -3.2286
H 1.4530 0.1857 -1.8376
H -1.4341 0.1807 -2.7745
H -0.8217 1.4457 -1.7230
H -0.8071 -2.5488 -0.2133
H -0.3757 -2.2285 -1.8938
H -2.7536 -1.8110 -2.4351
H -2.7953 -3.2691 -1.4501
H -3.2514 -1.9796 0.5665
H -4.3061 -1.2089 -0.6091
H -2.8886 0.6845 -0.7735
H -3.0656 0.0076 1.8974
H -2.0716 1.3592 1.3441
H -1.1183 -1.5043 1.7234
H -1.0750 -0.0499 3.7594
H -0.0603 1.0983 2.8827
H 0.6578 -1.5751 3.4137
H 0.8347 -0.8313 0.3758
H 2.0902 2.9456 -1.0207
H 5.5642 2.8412 0.3527
H 4.5730 0.9927 1.9636
H 2.1577 0.1960 2.1581